# Computed geometry of CN(C)[C@H](CC=O)Cc1ccc([N+](=O)[O-])cc1, C12H16N2O3 (isolated molecules, Å, at the energy minimum)

Rotational constants (GHz): 0.887, 0.226, 0.198

33
CN(C)[C@H](CC=O)Cc1ccc([N+](=O)[O-])cc1
H 0.6073 1.7147 -3.0756
H -2.5151 0.2938 3.3855
O -1.6962 -3.3918 4.2149
H 0.0703 -3.0226 2.6556
N -2.0447 -2.2320 4.0444
C -0.5971 -0.8204 -2.6389
H -0.7805 1.0207 -0.9886
O -0.5098 3.5415 -0.8792
C -1.6648 -0.1122 2.8612
O -2.9877 -1.6998 4.6124
C 1.7308 -0.8634 -2.1282
C 0.5264 -1.2250 1.5469
C 0.2880 0.8310 -1.1082
H 0.7140 4.1049 -2.3635
C -0.1922 -1.9975 2.4481
C 0.9164 0.9265 0.2878
H -1.2153 1.6687 1.7602
H -1.5883 -0.6345 -2.2298
C -1.2782 -1.4235 3.0905
H 1.3705 -1.6579 1.0286
H -0.5310 -1.8724 -2.9125
N 0.4083 -0.5251 -1.6371
H -0.4832 -0.2293 -3.5615
H 2.0001 -0.3362 -3.0554
H 1.9609 0.6127 0.2417
C 0.1698 0.0992 1.2925
H 1.9378 1.9736 -1.9796
H 0.9027 1.9710 0.5988
H 2.4877 -0.6401 -1.3783
C -0.9314 0.6428 1.9566
C 0.8451 1.9204 -2.0263
C 0.3107 3.2945 -1.7307
H 1.7687 -1.9325 -2.3323